## Enthalpies of homolysis (calculated, gas phase, 298.15 K, from a machine-learned potential, ±0.02 eV)

### N#CCC=CC(O)C(F)(F)F

| bond | radicals formed | enthalpy of homolysis (eV) |
| --- | --- | --- |
| C-C | [C]#N + [CH2]C=CC(O)C(F)(F)F | 4.599 |
| C-C | [CH2]C#N + [CH]=CC(O)C(F)(F)F | 4.118 |
| C-C | [CH]=CCC#N + O[CH]C(F)(F)F | 4.296 |
| C-O | N#CCC=C[CH]C(F)(F)F + hydroxyl radical ([OH]) | 3.633 |
| C-C | N#CCC=C[CH]O + F[C](F)F | 3.465 |
| C-F | N#CCC=CC(O)[C](F)F + fluorine atom ([F]) | 5.553 |
| C-H | N#C[CH]C=CC(O)C(F)(F)F + hydrogen atom ([H]) | 3.558 |
| C-H | N#CC[C]=CC(O)C(F)(F)F + hydrogen atom ([H]) | 4.850 |
| C-H | N#CCC=[C]C(O)C(F)(F)F + hydrogen atom ([H]) | 4.892 |
| C-H | N#CCC=C[C](O)C(F)(F)F + hydrogen atom ([H]) | 3.595 |
| O-H | N#CCC=CC([O])C(F)(F)F + hydrogen atom ([H]) | 4.740 |

### O=CC1CCC(Cl)C1

| bond | radicals formed | enthalpy of homolysis (eV) |
| --- | --- | --- |
| C-C | formyl radical ([CH]=O) + ClC1C[CH]CC1 | 3.506 |
| C-Cl | O=CC1C[CH]CC1 + chlorine atom ([Cl]) | 3.629 |
| C-H | O=[C]C1CCC(Cl)C1 + hydrogen atom ([H]) | 3.892 |
| C-H | O=C[C]1CCC(Cl)C1 + hydrogen atom ([H]) | 3.758 |
| C-H | O=CC1[CH]CC(Cl)C1 + hydrogen atom ([H]) | 4.237 |
| C-H | O=CC1C[CH]C(Cl)C1 + hydrogen atom ([H]) | 4.206 |
| C-H | O=CC1CC[C](Cl)C1 + hydrogen atom ([H]) | 4.161 |
| C-H | O=CC1[CH]C(Cl)CC1 + hydrogen atom ([H]) | 4.197 |

### CC(C)C(C)CCN

| bond | radicals formed | enthalpy of homolysis (eV) |
| --- | --- | --- |
| C-C | methyl radical ([CH3]) + C[CH]C(C)CCN | 3.776 |
| C-C | isopropyl radical (C[CH]C) + C[CH]CCN | 3.636 |
| C-C | CC(C)[CH]CCN + methyl radical ([CH3]) | 3.762 |
| C-C | C[CH]C(C)C + [CH2]CN | 3.736 |
| C-C | [CH2]C(C)C(C)C + [CH2]N | 3.511 |
| C-N | [CH2]CC(C)C(C)C + amino radical ([NH2]) | 3.692 |
| C-H | [CH2]C(C)C(C)CCN + hydrogen atom ([H]) | 4.385 |
| C-H | C[C](C)C(C)CCN + hydrogen atom ([H]) | 4.148 |
| C-H | C[C](CCN)C(C)C + hydrogen atom ([H]) | 4.173 |
| C-H | [CH2]C(CCN)C(C)C + hydrogen atom ([H]) | 4.375 |
| C-H | CC(C)C(C)[CH]CN + hydrogen atom ([H]) | 4.268 |
| C-H | CC(C)C(C)C[CH]N + hydrogen atom ([H]) | 3.960 |
| N-H | CC(C)C(C)CC[NH] + hydrogen atom ([H]) | 4.311 |